Proton affinities, calculated (gas phase, 298.15 K, ±0.02 eV):

**COc1ccc(C=C=O)cc1**

ion formed: atom, proton affinity (eV)
C[OH+]c1ccc(C=C=O)cc1: O, 8.189
COc1ccc(C=C=[OH+])cc1: O, 7.324

**NCC1CC(c2ccccc2)OC1=O**

[NH3+]CC1CC(c2ccccc2)OC1=O: N, 9.744

**NC(=O)c1cocc1[N+](=O)[O-]**

NC(=[OH+])c1cocc1[N+](=O)[O-]: O, 8.917

**C1CC2CNCC2CN1**

C1CC2CNCC2C[NH2+]1: N, 10.285
C1CC2C[NH2+]CC2CN1: N, 10.275

**CP(C)CC(O)CO**

C[PH+](C)CC(O)CO: P, 10.180
CP(C)CC([OH2+])CO: O, 8.902

**C#CCC(=O)OCNC(C)=O**

C#CCC(=O)OCNC(C)=[OH+]: O, 9.299

**CC(C)c1ccc2c(S(C)(=O)=O)c[nH]c2c1**

CC(C)c1ccc2c(S(C)(=O)=[OH+])c[nH]c2c1: O, 8.953

**CS(=O)(=O)CCN**

CS(=O)(=O)CC[NH3+]: N, 9.579

**Nc1ccc(Oc2ccccc2)s1**

[NH3+]c1ccc(Oc2ccccc2)s1: N, 9.074
Nc1ccc([OH+]c2ccccc2)s1: O, 8.058

**O=[N+]([O-])CNCO**

O=[N+]([O-])C[NH2+]CO: N, 8.617
O=[N+]([O-])CNC[OH2+]: O, 8.512